Computed vibrations of COC(C[C@@H]1CO1)(OC)C(C)=O, C8H14O4 (isolated molecules, harmonic):

Vibrational wavenumbers, cm⁻¹: 32, 58, 90, 109, 125, 147, 168, 170, 185, 212, 233, 301, 309, 351, 373, 387, 452, 478, 533, 608, 671, 724, 792, 870, 886, 952, 970, 994, 1026, 1054, 1097, 1111, 1122, 1159, 1163, 1179, 1184, 1188, 1197, 1219, 1230, 1273, 1293, 1330, 1335, 1396, 1458, 1465, 1468, 1471, 1474, 1480, 1505, 1508, 1519, 1531, 1537, 1779, 3021, 3042, 3054, 3070, 3091, 3112, 3120, 3123, 3126, 3132, 3150, 3152, 3167, 3208
Zero-point energy: 136.5 kcal/mol
Entropy at 298.15 K (vibrations below 60 cm^-1 counted as 60): 483.8 J/(mol K)
Rotational constants (GHz): 1.312, 0.734, 0.629